Acidities (calculated, gas phase, 298.15 K, ±3 kJ/mol)

CC(Br)N(c1ccncn1)c1ccnc(C(=O)O)n1:

ion formed	atom	deprotonation enthalpy (kJ/mol)
CC(Br)N(c1ccncn1)c1ccnc(C(=O)[O-])n1	O	1387.5

CC(C#CN1COC2COCCCNC2C1)c1cnns1:

ion formed	atom	deprotonation enthalpy (kJ/mol)
CC(C#CN1COC2COCCC[N-]C2C1)c1cnns1	N	1554.4